Computed proton affinities (isolated molecules, 298.15 K, from a machine-learned potential, ±2 kJ/mol):

Cc1nsnc1OC(F)F:

ion formed: atom; proton affinity (kJ/mol)
Cc1[nH+]snc1OC(F)F: N; 833.1
Cc1ns[nH+]c1OC(F)F: N; 829.7
Cc1nsnc1[OH+]C(F)F: O; 668.0

Cc1oc(F)cc1C#N:

Cc1oc(F)cc1C#[NH+]: N; 799.4

Cc1ocnc1OC12NCCCC1CCCC2B(O)O:

Cc1ocnc1OC12[NH2+]CCCC1CCCC2B(O)O: N; 961.3